## Geometry and vibrations (calculated, isolated molecules, Å, at the energy minimum)

### CN(C)c1cncc(C=O)c1, C8H10N2O

Harmonic vibrations (cm^-1): 61, 114, 125, 144, 166, 202, 239, 281, 299, 403, 448, 459, 473, 548, 576, 659, 714, 734, 881, 916, 918, 941, 1011, 1020, 1045, 1087, 1136, 1155, 1176, 1180, 1249, 1266, 1316, 1343, 1390, 1421, 1452, 1471, 1484, 1497, 1501, 1515, 1523, 1540, 1614, 1641, 1752, 2944, 2990, 2996, 3089, 3091, 3140, 3149, 3169, 3199, 3220
Zero-point energy: 4.654 eV
Entropy at 298.15 K (vibrations below 60 cm^-1 counted as 60): 420.6 J/(mol K)
Rotational constants (GHz): 1.893, 0.795, 0.565

21
CN(C)c1cncc(C=O)c1
N -0.602 2.448 0.091
H 0.438 -2.999 1.451
H -0.627 1.522 1.907
H -0.028 1.967 -3.814
C -0.487 1.361 0.847
H -0.521 3.207 -1.826
C -0.425 2.311 -1.225
C -0.118 1.092 -1.812
H 0.067 -1.744 3.129
C 0.003 -0.045 -1.020
H 1.494 -2.087 0.356
H -0.114 -2.610 -0.172
H -0.842 -0.248 3.019
N -0.144 -1.027 1.200
H 0.254 -0.978 -1.501
C -0.202 0.065 0.357
H 0.923 -0.217 2.853
C 0.457 -2.237 0.677
C 0.089 1.013 -3.272
C 0.016 -0.787 2.620
O 0.368 -0.006 -3.864

### CN(C)c1cncc(CN)c1, C8H13N3

Harmonic vibrations (cm^-1): 43, 58, 124, 143, 179, 180, 229, 271, 291, 308, 406, 421, 466, 475, 545, 572, 624, 708, 726, 850, 877, 896, 915, 932, 988, 1027, 1035, 1074, 1085, 1131, 1158, 1177, 1182, 1194, 1250, 1259, 1297, 1317, 1360, 1385, 1429, 1450, 1476, 1482, 1495, 1499, 1514, 1515, 1523, 1537, 1616, 1641, 1659, 2981, 2988, 2999, 3057, 3093, 3095, 3136, 3143, 3162, 3200, 3224, 3500, 3589
Zero-point energy: 5.651 eV
Entropy at 298.15 K (vibrations below 60 cm^-1 counted as 60): 435.5 J/(mol K)
Rotational constants (GHz): 1.818, 0.769, 0.557

24
CN(C)c1cncc(CN)c1
C 1.358 2.196 -0.226
N -1.541 -1.477 -1.410
H 1.589 3.210 -0.540
N 0.241 1.712 -1.010
H 1.099 2.229 0.830
H -1.294 0.164 -2.598
H -1.681 -3.049 -0.087
H 0.727 0.221 1.210
H 0.829 1.486 -3.042
H 0.923 -2.645 1.888
H -1.020 -0.978 3.288
C -0.084 -2.231 1.974
C -0.424 -1.493 0.708
H 0.195 -1.825 3.959
H -0.769 -3.079 2.077
N -0.084 -1.327 3.124
C -1.032 -0.272 -1.645
H 2.257 1.578 -0.342
C -0.213 0.427 -0.736
C -1.247 -2.070 -0.251
C 0.230 2.138 -2.395
H -0.787 2.166 -2.782
H 0.630 3.146 -2.451
C 0.098 -0.230 0.459